Computed vibrations (isolated molecules, harmonic):

CC(C)(C)c1snnc1C#N, C7H9N3S

Frequencies (harmonic, cm-1): 51, 127, 129, 156, 212, 235, 278, 287, 300, 331, 336, 392, 418, 494, 506, 533, 590, 601, 625, 722, 815, 851, 952, 959, 972, 990, 1058, 1071, 1102, 1246, 1250, 1267, 1314, 1333, 1407, 1408, 1437, 1488, 1492, 1495, 1500, 1515, 1515, 1533, 2289, 3031, 3038, 3041, 3108, 3116, 3116, 3121, 3132, 3135
Zero-point energy: 403 kJ/mol
Entropy at 298.15 K (vibrations below 60 cm^-1 counted as 60): 427.2 J/(mol K)
Rotational constants (GHz): 1.177, 1.076, 0.641

CS(=O)(=O)c1cccc2ccc(CN)cc12, C12H13NO2S

Frequencies (harmonic, cm-1): 44, 63, 70, 109, 143, 184, 195, 207, 240, 270, 281, 298, 326, 350, 388, 420, 449, 476, 504, 538, 545, 566, 573, 667, 683, 722, 766, 776, 806, 844, 846, 861, 893, 924, 954, 974, 977, 989, 998, 1001, 1015, 1073, 1086, 1158, 1165, 1177, 1185, 1201, 1229, 1257, 1291, 1308, 1351, 1364, 1374, 1403, 1406, 1424, 1458, 1465, 1477, 1488, 1514, 1546, 1616, 1641, 1660, 1676, 3003, 3058, 3059, 3164, 3175, 3177, 3180, 3203, 3204, 3206, 3216, 3502, 3591
Zero-point energy: 608 kJ/mol
Entropy at 298.15 K (vibrations below 60 cm^-1 counted as 60): 499.5 J/(mol K)
Rotational constants (GHz): 0.723, 0.376, 0.266

C[C@H](CC(=O)O)OC(=O)CBr, C6H9BrO4

Frequencies (harmonic, cm-1): 21, 37, 45, 57, 97, 153, 184, 206, 243, 302, 338, 406, 465, 502, 529, 572, 644, 664, 684, 784, 836, 882, 922, 926, 965, 996, 1094, 1119, 1137, 1176, 1188, 1241, 1259, 1300, 1324, 1367, 1397, 1420, 1443, 1458, 1472, 1498, 1510, 1799, 1823, 3047, 3063, 3105, 3116, 3127, 3130, 3144, 3210, 3770
Zero-point energy: 402 kJ/mol
Entropy at 298.15 K (vibrations below 60 cm^-1 counted as 60): 472.4 J/(mol K)
Rotational constants (GHz): 1.413, 0.338, 0.324

C[Si](C)(C)[C@H](F)CCC(=O)O, C7H15FO2Si

Frequencies (harmonic, cm-1): 23, 36, 62, 72, 97, 138, 143, 153, 158, 166, 185, 196, 208, 247, 285, 342, 450, 486, 524, 610, 638, 653, 680, 698, 707, 721, 766, 771, 794, 866, 867, 876, 905, 940, 1053, 1065, 1111, 1156, 1195, 1246, 1289, 1290, 1297, 1302, 1320, 1343, 1383, 1434, 1458, 1461, 1462, 1468, 1470, 1472, 1478, 1486, 1816, 3008, 3028, 3031, 3031, 3048, 3056, 3092, 3110, 3111, 3113, 3113, 3114, 3120, 3121, 3774
Zero-point energy: 559 kJ/mol
Entropy at 298.15 K (vibrations below 60 cm^-1 counted as 60): 521.6 J/(mol K)
Rotational constants (GHz): 1.794, 0.398, 0.370

O=[N+]([O-])[C@H]1C=C1c1ccco1, C7H5NO3

Frequencies (harmonic, cm-1): 41, 62, 67, 145, 214, 286, 398, 450, 505, 556, 604, 655, 717, 743, 765, 776, 841, 894, 898, 905, 915, 970, 1023, 1041, 1074, 1106, 1169, 1196, 1253, 1271, 1310, 1399, 1424, 1510, 1598, 1616, 1848, 3176, 3263, 3274, 3294, 3317
Zero-point energy: 290 kJ/mol
Entropy at 298.15 K (vibrations below 60 cm^-1 counted as 60): 404.1 J/(mol K)
Rotational constants (GHz): 2.780, 0.642, 0.583